# Electron affinities of radicals (computed, gas phase, 298.15 K, ±0.02 eV)

radical	anion	electron affinity (eV)
[C]#CCCOCOCc1ccncc1	[C-]#CCCOCOCc1ccncc1	3.347
[C]#CCOCOCC1CCC1	[C-]#CCOCOCC1CCC1	3.217